**Tautomers, calculated (isolated molecules, 298.15 K, ±1.2 to 3 kJ/mol)**

tautomer A	tautomer B	ΔH (A to B) (kJ/mol)	ΔG (A to B) (kJ/mol)
C=Cc1ccc2ccc(OC(C)=O)nc2c1	C=Cc1ccc2ccc(OC(=C)O)nc2c1	82	86
CC(=O)c1cc(CO)[nH]n1	C=C(O)c1cc(CO)[nH]n1	44	47
CC(=O)c1cc(CO)[nH]n1	CC(O)=C1C=C(CO)N=N1	91	94
CC(=O)c1cc(CO)[nH]n1	CC(=O)C1C=C(CO)N=N1	128	128
CC(=O)c1cc(CO)[nH]n1	C=C(O)C1C=C(CO)N=N1	177	179
CC(=O)N=CF	C=C(O)N=CF	62	66